## Bond dissociation enthalpies (computed, gas phase, 298.15 K, from a machine-learned potential, ±2 kJ/mol)

### ON=CC1(C(F)F)CCCOC1

| bond | radicals formed | bond dissociation enthalpy (kJ/mol) |
| --- | --- | --- |
| N-O | [OH] (hydroxyl radical) + [N]=CC1(C(F)F)CCCOC1 | 258.2 |
| C-C | [CH]=NO + FC(F)[C]1CCCOC1 | 398.9 |
| C-C | ON=C[C]1CCCOC1 + F[CH]F | 326.3 |
| C-F | ON=CC1([CH]F)CCCOC1 + [F] (fluorine atom) | 505.1 |
| O-H | [O]N=CC1(C(F)F)CCCOC1 + [H] (hydrogen atom) | 350.2 |
| C-H | ON=[C]C1(C(F)F)CCCOC1 + [H] (hydrogen atom) | 438.7 |
| C-H | ON=CC1([C](F)F)CCCOC1 + [H] (hydrogen atom) | 426.0 |
| C-H | ON=CC1(C(F)F)[CH]CCOC1 + [H] (hydrogen atom) | 420.5 |
| C-H | ON=CC1(C(F)F)C[CH]COC1 + [H] (hydrogen atom) | 417.1 |
| C-H | ON=CC1(C(F)F)CC[CH]OC1 + [H] (hydrogen atom) | 405.0 |
| C-H | ON=CC1(C(F)F)[CH]OCCC1 + [H] (hydrogen atom) | 407.3 |

### C=CCSCN(C)C

| bond | radicals formed | bond dissociation enthalpy (kJ/mol) |
| --- | --- | --- |
| C-C | [CH]=C (vinyl radical) + [CH2]SCN(C)C | 393.9 |
| C-S | [CH2]C=C (allyl radical) + CN(C)C[S] | 249.6 |
| C-S | C=CC[S] + [CH2]N(C)C | 286.4 |
| C-N | [CH2]SCC=C + C[N]C | 309.8 |
| C-N | C=CCSC[N]C + [CH3] (methyl radical) | 331.1 |
| C-H | [CH]=CCSCN(C)C + [H] (hydrogen atom) | 467.3 |
| C-H | C=[C]CSCN(C)C + [H] (hydrogen atom) | 456.6 |
| C-H | C=C[CH]SCN(C)C + [H] (hydrogen atom) | 351.7 |
| C-H | C=CCS[CH]N(C)C + [H] (hydrogen atom) | 374.4 |
| C-H | [CH2]N(C)CSCC=C + [H] (hydrogen atom) | 386.7 |

### CC(C)c1csc(CN)n1

| bond | radicals formed | bond dissociation enthalpy (kJ/mol) |
| --- | --- | --- |
| C-C | [CH3] (methyl radical) + C[CH]c1csc(CN)n1 | 323.4 |
| C-C | C[CH]C (isopropyl radical) + NCc1n[c]cs1 | 438.0 |
| C-C | CC(C)c1cs[c]n1 + [CH2]N | 401.5 |
| C-N | [CH2]c1nc(C(C)C)cs1 + [NH2] (amino radical) | 302.3 |
| C-H | [CH2]C(C)c1csc(CN)n1 + [H] (hydrogen atom) | 427.8 |
| C-H | C[C](C)c1csc(CN)n1 + [H] (hydrogen atom) | 359.4 |
| C-H | CC(C)c1[c]sc(CN)n1 + [H] (hydrogen atom) | 492.7 |
| C-H | CC(C)c1csc([CH]N)n1 + [H] (hydrogen atom) | 321.0 |
| N-H | CC(C)c1csc(C[NH])n1 + [H] (hydrogen atom) | 420.5 |

### C[Si](C)(C)C=CC=Cc1ccc(Cl)cc1

| bond | radicals formed | bond dissociation enthalpy (kJ/mol) |
| --- | --- | --- |
| C-Si | [CH3] (methyl radical) + C[Si](C)C=CC=Cc1ccc(Cl)cc1 | 377.5 |
| C-Si | C[Si](C)C + [CH]=CC=Cc1ccc(Cl)cc1 | 432.5 |
| C-C | [CH]=C[Si](C)(C)C + [CH]=Cc1ccc(Cl)cc1 | 478.9 |
| C-C | [CH]=CC=C[Si](C)(C)C + Clc1cc[c]cc1 | 499.8 |
| C-Cl | C[Si](C)(C)C=CC=Cc1cc[c]cc1 + [Cl] (chlorine atom) | 406.9 |
| C-H | [CH2][Si](C)(C)C=CC=Cc1ccc(Cl)cc1 + [H] (hydrogen atom) | 424.1 |
| C-H | C[Si](C)(C)[C]=CC=Cc1ccc(Cl)cc1 + [H] (hydrogen atom) | 432.5 |
| C-H | C[Si](C)(C)C=[C]C=Cc1ccc(Cl)cc1 + [H] (hydrogen atom) | 393.7 |
| C-H | C[Si](C)(C)C=C[C]=Cc1ccc(Cl)cc1 + [H] (hydrogen atom) | 421.6 |
| C-H | C[Si](C)(C)C=CC=[C]c1ccc(Cl)cc1 + [H] (hydrogen atom) | 440.9 |
| C-H | C[Si](C)(C)C=CC=Cc1[c]cc(Cl)cc1 + [H] (hydrogen atom) | 469.6 |
| C-H | C[Si](C)(C)C=CC=Cc1c[c]c(Cl)cc1 + [H] (hydrogen atom) | 478.3 |

### C=C(C)C(CO)OP(=O)(O)O

| bond | radicals formed | bond dissociation enthalpy (kJ/mol) |
| --- | --- | --- |
| C-C | C=[C]C(CO)OP(=O)(O)O + [CH3] (methyl radical) | 418.0 |
| C-C | C=[C]C + O=P(O)(O)O[CH]CO | 408.9 |
| C-C | C=C(C)[CH]OP(=O)(O)O + [CH2]O | 320.9 |
| C-O | [CH2]C(OP(=O)(O)O)C(=C)C + [OH] (hydroxyl radical) | 412.4 |
| C-O | C=C(C)[CH]CO + [O]P(=O)(O)O | 358.8 |
| O-P | C=C(C)C([O])CO + O=[P](O)O | 484.7 |
| O-P | C=C(C)C(CO)O[P](=O)O + [OH] (hydroxyl radical) | 520.7 |
| C-H | [CH]=C(C)C(CO)OP(=O)(O)O + [H] (hydrogen atom) | 468.9 |
| C-H | [CH2]C(=C)C(CO)OP(=O)(O)O + [H] (hydrogen atom) | 373.4 |
| C-H | C=C(C)[C](CO)OP(=O)(O)O + [H] (hydrogen atom) | 355.6 |
| C-H | C=C(C)C([CH]O)OP(=O)(O)O + [H] (hydrogen atom) | 387.4 |
| O-H | C=C(C)C(C[O])OP(=O)(O)O + [H] (hydrogen atom) | 451.8 |
| O-H | C=C(C)C(CO)OP([O])(=O)O + [H] (hydrogen atom) | 486.1 |

### CS(=O)(=O)c1ccc(F)cn1

| bond | radicals formed | bond dissociation enthalpy (kJ/mol) |
| --- | --- | --- |
| C-S | [CH3] (methyl radical) + O=[S](=O)c1ccc(F)cn1 | 306.9 |
| C-S | C[S](=O)=O + Fc1cc[c]nc1 | 322.7 |
| C-F | CS(=O)(=O)c1cc[c]cn1 + [F] (fluorine atom) | 525.5 |
| C-H | [CH2]S(=O)(=O)c1ccc(F)cn1 + [H] (hydrogen atom) | 438.5 |
| C-H | CS(=O)(=O)c1[c]cc(F)cn1 + [H] (hydrogen atom) | 484.9 |
| C-H | CS(=O)(=O)c1c[c]c(F)cn1 + [H] (hydrogen atom) | 482.2 |
| C-H | CS(=O)(=O)c1ccc(F)[c]n1 + [H] (hydrogen atom) | 458.9 |